Computed bond strengths (isolated molecules, 298.15 K, some bonds left out, from a machine-learned potential, ±2 kJ/mol):

C=CC(CF)OC#N:

bond	radicals formed	bond dissociation enthalpy (kJ/mol)
C-H	[CH]=CC(CF)OC#N + hydrogen atom, [H]	467
C-F	[CH2]C(C=C)OC#N + fluorine atom, [F]	465
C-O	C=CC([O])CF + [C]#N	459
C-H	C=[C]C(CF)OC#N + hydrogen atom, [H]	459
C-C	vinyl radical, [CH]=C + N#CO[CH]CF	424
C-H	C=CC([CH]F)OC#N + hydrogen atom, [H]	416
C-H	C=C[C](CF)OC#N + hydrogen atom, [H]	359
C-C	C=C[CH]OC#N + [CH2]F	322
C-O	C=C[CH]CF + N#C[O]	216

COC1CCCC(Br)C1:

bond	radicals formed	bond dissociation enthalpy (kJ/mol)
C-H	COC1[CH]CCC(Br)C1 + hydrogen atom, [H]	417
C-H	COC1C[CH]CC(Br)C1 + hydrogen atom, [H]	416
C-H	COC1CCC[C](Br)C1 + hydrogen atom, [H]	410
C-H	COC1[CH]C(Br)CCC1 + hydrogen atom, [H]	409
C-H	COC1CC[CH]C(Br)C1 + hydrogen atom, [H]	404
C-H	[CH2]OC1CCCC(Br)C1 + hydrogen atom, [H]	401
C-H	CO[C]1CCCC(Br)C1 + hydrogen atom, [H]	400
C-O	methoxy radical, C[O] + BrC1C[CH]CCC1	362
C-O	methyl radical, [CH3] + [O]C1CCCC(Br)C1	353
C-Br	COC1C[CH]CCC1 + bromine atom, [Br]	301

CON1CCC(S(C)(=O)=O)C1:

bond	radicals formed	bond dissociation enthalpy (kJ/mol)
C-H	[CH2]S(=O)(=O)C1CCN(OC)C1 + hydrogen atom, [H]	437
C-H	CON1C[CH]C(S(C)(=O)=O)C1 + hydrogen atom, [H]	415
C-H	CON1CC[C](S(C)(=O)=O)C1 + hydrogen atom, [H]	410
C-H	[CH2]ON1CCC(S(C)(=O)=O)C1 + hydrogen atom, [H]	405
C-H	CON1[CH]CC(S(C)(=O)=O)C1 + hydrogen atom, [H]	397
C-H	CON1[CH]C(S(C)(=O)=O)CC1 + hydrogen atom, [H]	388
C-S	CON1C[CH]CC1 + C[S](=O)=O	300
C-S	CON1CCC([S](=O)=O)C1 + methyl radical, [CH3]	299
C-O	methyl radical, [CH3] + CS(=O)(=O)C1CCN([O])C1	233
N-O	methoxy radical, C[O] + CS(=O)(=O)C1CC[N]C1	225

CC(Cn1ccc(S(N)(=O)=O)n1)c1ccc(CO)cc1:

bond	radicals formed	bond dissociation enthalpy (kJ/mol)
C-H	CC(Cn1c[c]c(S(N)(=O)=O)n1)c1ccc(CO)cc1 + hydrogen atom, [H]	511
C-H	CC(Cn1[c]cc(S(N)(=O)=O)n1)c1ccc(CO)cc1 + hydrogen atom, [H]	499
C-H	CC(Cn1ccc(S(N)(=O)=O)n1)c1c[c]c(CO)cc1 + hydrogen atom, [H]	474
C-H	CC(Cn1ccc(S(N)(=O)=O)n1)c1[c]cc(CO)cc1 + hydrogen atom, [H]	472
N-H	CC(Cn1ccc(S([NH])(=O)=O)n1)c1ccc(CO)cc1 + hydrogen atom, [H]	453
O-H	CC(Cn1ccc(S(N)(=O)=O)n1)c1ccc(C[O])cc1 + hydrogen atom, [H]	449
C-C	C[CH]Cn1ccc(S(N)(=O)=O)n1 + OCc1cc[c]cc1	443
C-N	[CH2]C(C)c1ccc(CO)cc1 + NS(=O)(=O)C1=N[N]C=C1	431
C-C	CC(Cn1ccc(S(N)(=O)=O)n1)c1cc[c]cc1 + [CH2]O	425
C-H	[CH2]C(Cn1ccc(S(N)(=O)=O)n1)c1ccc(CO)cc1 + hydrogen atom, [H]	425
C-H	CC([CH]n1ccc(S(N)(=O)=O)n1)c1ccc(CO)cc1 + hydrogen atom, [H]	418
C-H	C[C](Cn1ccc(S(N)(=O)=O)n1)c1ccc(CO)cc1 + hydrogen atom, [H]	384
C-S	CC(Cn1cc[c]n1)c1ccc(CO)cc1 + N[S](=O)=O	379
C-H	CC(Cn1ccc(S(N)(=O)=O)n1)c1ccc([CH]O)cc1 + hydrogen atom, [H]	363
C-C	methyl radical, [CH3] + NS(=O)(=O)c1ccn(C[CH]c2ccc(CO)cc2)n1	348
C-O	[CH2]c1ccc(C(C)Cn2ccc(S(N)(=O)=O)n2)cc1 + hydroxyl radical, [OH]	347
N-S	CC(Cn1ccc([S](=O)=O)n1)c1ccc(CO)cc1 + amino radical, [NH2]	335
C-C	C[CH]c1ccc(CO)cc1 + [CH2]n1ccc(S(N)(=O)=O)n1	318

C=CCc1c[nH]c(=O)nc1N:

bond	radicals formed	bond dissociation enthalpy (kJ/mol)
C-H	C=CCc1[c][nH]c(=O)nc1N + hydrogen atom, [H]	469
C-H	[CH]=CCc1c[nH]c(=O)nc1N + hydrogen atom, [H]	465
C-H	C=[C]Cc1c[nH]c(=O)nc1N + hydrogen atom, [H]	453
C-N	C=CCc1[c]nc(=O)[nH]c1 + amino radical, [NH2]	451
N-H	C=CCc1c[nH]c(=O)nc1[NH] + hydrogen atom, [H]	444
N-H	C=CCC1=C[N]C(=O)N=C1N + hydrogen atom, [H]	420
C-C	allyl radical, [CH2]C=C + Nc1[c]c[nH]c(=O)n1	387
C-C	vinyl radical, [CH]=C + [CH2]c1c[nH]c(=O)nc1N	373
C-H	C=C[CH]c1c[nH]c(=O)nc1N + hydrogen atom, [H]	348

NC(=S)NC(F)F:

bond	radicals formed	bond dissociation enthalpy (kJ/mol)
C-F	NC(=S)N[CH]F + fluorine atom, [F]	495
C-H	NC(=S)N[C](F)F + hydrogen atom, [H]	422
N-H	[NH]C(=S)NC(F)F + hydrogen atom, [H]	403
N-H	NC(=S)[N]C(F)F + hydrogen atom, [H]	403
C-N	amino radical, [NH2] + FC(F)N[C]=S	392
C-N	N[C]=S + [NH]C(F)F	387
C-N	[NH]C(N)=S + F[CH]F	366

CS(=O)C(N)(O)CN:

bond	radicals formed	bond dissociation enthalpy (kJ/mol)
N-H	CS(=O)C(N)(O)C[NH] + hydrogen atom, [H]	426
C-H	[CH2]S(=O)C(N)(O)CN + hydrogen atom, [H]	418
C-O	CS(=O)[C](N)CN + hydroxyl radical, [OH]	402
C-H	CS(=O)C(N)(O)[CH]N + hydrogen atom, [H]	373
C-N	CS(=O)[C](O)CN + amino radical, [NH2]	366
C-N	[CH2]C(N)(O)S(C)=O + amino radical, [NH2]	361
C-C	CS(=O)[C](N)O + [CH2]N	334
C-S	methyl radical, [CH3] + NCC(N)(O)[S]=O	235
C-S	C[S]=O + NC[C](N)O	215

Nc1ccc(-c2cc[nH]c(=O)c2)cc1:

bond	radicals formed	bond dissociation enthalpy (kJ/mol)
C-C	Nc1cc[c]cc1 + O=c1c[c]cc[nH]1	495
C-H	Nc1ccc(-c2[c]c[nH]c(=O)c2)cc1 + hydrogen atom, [H]	485
C-H	Nc1ccc(-c2[c]c(=O)[nH]cc2)cc1 + hydrogen atom, [H]	484
C-H	Nc1[c]cc(-c2cc[nH]c(=O)c2)cc1 + hydrogen atom, [H]	474
C-H	Nc1ccc(-c2c[c][nH]c(=O)c2)cc1 + hydrogen atom, [H]	473
C-H	Nc1c[c]c(-c2cc[nH]c(=O)c2)cc1 + hydrogen atom, [H]	469
C-N	amino radical, [NH2] + O=c1cc(-c2cc[c]cc2)cc[nH]1	439
N-H	Nc1ccc(C2=CC(=O)[N]C=C2)cc1 + hydrogen atom, [H]	402
N-H	[NH]c1ccc(-c2cc[nH]c(=O)c2)cc1 + hydrogen atom, [H]	380